Computed bond strengths (gas phase, 298.15 K, ±0.5 kcal/mol):

**O=C(O)CC(F)Br**

bond  radicals formed                        bond dissociation enthalpy (kcal/mol)
C-Br  O=C(O)C[CH]F + bromine atom, [Br]      70.0
C-C   [CH2]C(=O)O + F[CH]Br                  87.2
C-C   O=[C]O + [CH2]C(F)Br                   90.1
C-H   O=C(O)[CH]C(F)Br + hydrogen atom, [H]  95.2
C-H   O=C(O)C[C](F)Br + hydrogen atom, [H]   100.4
C-O   O=[C]CC(F)Br + hydroxyl radical, [OH]  109.9
C-F   O=C(O)C[CH]Br + fluorine atom, [F]     110.9
O-H   [O]C(=O)CC(F)Br + hydrogen atom, [H]   111.4

**O=C(O)CC(F)COc1ccccc1**

bond  radicals formed                                  bond dissociation enthalpy (kcal/mol)
C-O   [CH2]C(F)CC(=O)O + phenoxy radical, [O]c1ccccc1  66.9
C-C   [CH2]C(=O)O + F[CH]COc1ccccc1                    88.3
C-C   O=C(O)C[CH]F + [CH2]Oc1ccccc1                    89.5
C-C   O=[C]O + [CH2]C(F)COc1ccccc1                     93.4
C-H   O=C(O)CC(F)[CH]Oc1ccccc1 + hydrogen atom, [H]    95.8
C-H   O=C(O)[CH]C(F)COc1ccccc1 + hydrogen atom, [H]    96.1
C-H   O=C(O)C[C](F)COc1ccccc1 + hydrogen atom, [H]     99.2
C-O   [O]CC(F)CC(=O)O + phenyl radical, [c]1ccccc1     101.1
C-O   O=[C]CC(F)COc1ccccc1 + hydroxyl radical, [OH]    109.6
O-H   [O]C(=O)CC(F)COc1ccccc1 + hydrogen atom, [H]     110.4
C-H   O=C(O)CC(F)COc1c[c]ccc1 + hydrogen atom, [H]     112.0
C-H   O=C(O)CC(F)COc1[c]cccc1 + hydrogen atom, [H]     112.8
C-H   O=C(O)CC(F)COc1cc[c]cc1 + hydrogen atom, [H]     113.2
C-F   O=C(O)C[CH]COc1ccccc1 + fluorine atom, [F]       113.5

**O=C(O)CC(F)Cl**

bond  radicals formed                        bond dissociation enthalpy (kcal/mol)
C-Cl  O=C(O)C[CH]F + chlorine atom, [Cl]     85.3
C-C   [CH2]C(=O)O + F[CH]Cl                  86.6
C-C   O=[C]O + [CH2]C(F)Cl                   91.8
C-H   O=C(O)[CH]C(F)Cl + hydrogen atom, [H]  96.7
C-H   O=C(O)C[C](F)Cl + hydrogen atom, [H]   99.4
C-O   O=[C]CC(F)Cl + hydroxyl radical, [OH]  110.0
C-F   O=C(O)C[CH]Cl + fluorine atom, [F]     111.1
O-H   [O]C(=O)CC(F)Cl + hydrogen atom, [H]   111.4

**O=C(O)CC(F)S**

bond  radicals formed                        bond dissociation enthalpy (kcal/mol)
C-S   O=C(O)C[CH]F + sulfanyl radical, [SH]  75.2
C-C   [CH2]C(=O)O + F[CH]S                   83.5
S-H   O=C(O)CC(F)[S] + hydrogen atom, [H]    87.9
C-C   O=[C]O + [CH2]C(F)S                    91.3
C-H   O=C(O)[CH]C(F)S + hydrogen atom, [H]   95.1
C-H   O=C(O)C[C](F)S + hydrogen atom, [H]    96.5
C-F   O=C(O)C[CH]S + fluorine atom, [F]      107.1
C-O   O=[C]CC(F)S + hydroxyl radical, [OH]   109.9
O-H   [O]C(=O)CC(F)S + hydrogen atom, [H]    110.9

**O=C(O)CCC(F)c1ccc(C(F)(F)F)cc1**

bond  radicals formed                                         bond dissociation enthalpy (kcal/mol)
C-C   [CH2]CC(=O)O + F[CH]c1ccc(C(F)(F)F)cc1                  80.9
C-H   O=C(O)CC[C](F)c1ccc(C(F)(F)F)cc1 + hydrogen atom, [H]   87.6
C-C   [CH2]C(=O)O + [CH2]C(F)c1ccc(C(F)(F)F)cc1               89.1
C-C   O=[C]O + [CH2]CC(F)c1ccc(C(F)(F)F)cc1                   94.3
C-H   O=C(O)[CH]CC(F)c1ccc(C(F)(F)F)cc1 + hydrogen atom, [H]  95.2
C-H   O=C(O)C[CH]C(F)c1ccc(C(F)(F)F)cc1 + hydrogen atom, [H]  101.7
C-F   O=C(O)CC[CH]c1ccc(C(F)(F)F)cc1 + fluorine atom, [F]     102.9
C-C   O=C(O)CC[CH]F + FC(F)(F)c1cc[c]cc1                      104.8
C-O   O=[C]CCC(F)c1ccc(C(F)(F)F)cc1 + hydroxyl radical, [OH]  110.2
O-H   [O]C(=O)CCC(F)c1ccc(C(F)(F)F)cc1 + hydrogen atom, [H]   110.7
C-C   O=C(O)CCC(F)c1cc[c]cc1 + F[C](F)F                       110.8
C-H   O=C(O)CCC(F)c1[c]cc(C(F)(F)F)cc1 + hydrogen atom, [H]   113.7
C-H   O=C(O)CCC(F)c1c[c]c(C(F)(F)F)cc1 + hydrogen atom, [H]   114.2
C-F   O=C(O)CCC(F)c1ccc([C](F)F)cc1 + fluorine atom, [F]      119.4

**O=CC(F)CC(F)(F)F**

bond  radicals formed                           bond dissociation enthalpy (kcal/mol)
C-C   formyl radical, [CH]=O + F[CH]CC(F)(F)F   81.1
C-C   O=C[CH]F + [CH2]C(F)(F)F                  82.2
C-H   O=C[C](F)CC(F)(F)F + hydrogen atom, [H]   87.8
C-H   O=[C]C(F)CC(F)(F)F + hydrogen atom, [H]   91.0
C-C   [CH2]C(F)C=O + F[C](F)F                   99.2
C-F   O=C[CH]CC(F)(F)F + fluorine atom, [F]     101.1
C-H   O=CC(F)[CH]C(F)(F)F + hydrogen atom, [H]  104.5
C-F   O=CC(F)C[C](F)F + fluorine atom, [F]      126.9

**O=[N+]([O-])c1ccc(CCF)cc1**

bond  radicals formed                                    bond dissociation enthalpy (kcal/mol)
C-N   O=[N+][O-] + FCCc1cc[c]cc1                         73.7
C-C   [CH2]c1ccc([N+](=O)[O-])cc1 + [CH2]F               78.8
C-H   O=[N+]([O-])c1ccc([CH]CF)cc1 + hydrogen atom, [H]  89.3
C-H   O=[N+]([O-])c1ccc(C[CH]F)cc1 + hydrogen atom, [H]  99.8
C-C   O=[N+]([O-])c1cc[c]cc1 + [CH2]CF                   104.1
C-F   [CH2]Cc1ccc([N+](=O)[O-])cc1 + fluorine atom, [F]  112.8
C-H   O=[N+]([O-])c1c[c]c(CCF)cc1 + hydrogen atom, [H]   113.5
C-H   O=[N+]([O-])c1[c]cc(CCF)cc1 + hydrogen atom, [H]   115.4

**OCC(F)Br**

bond  radicals formed                       bond dissociation enthalpy (kcal/mol)
C-Br  OC[CH]F + bromine atom, [Br]          71.3
C-C   [CH2]O + F[CH]Br                      90.0
C-H   O[CH]C(F)Br + hydrogen atom, [H]      93.3
C-O   hydroxyl radical, [OH] + [CH2]C(F)Br  93.6
C-H   OC[C](F)Br + hydrogen atom, [H]       100.1
O-H   [O]CC(F)Br + hydrogen atom, [H]       107.4
C-F   OC[CH]Br + fluorine atom, [F]         112.4